Computed electron affinities of radicals (gas phase, 298.15 K, machine-learned potential, ±0.5 kcal/mol):

radical	anion	electron affinity (kcal/mol)
CSCC=CC(=O)[CH]C(C)=O	CSCC=CC(=O)[CH-]C(C)=O	68.1
[CH2]C(=O)CC(=O)C=CCSC	[CH2-]C(=O)CC(=O)C=CCSC	57.0
CSCC=CC(=O)[CH]C(F)(F)F	CSCC=CC(=O)[CH-]C(F)(F)F	70.0